Electron affinities of radicals, calculated (isolated molecules, 298.15 K, ±0.5 kcal/mol)

radical: anion; electron affinity (kcal/mol)
COC(=O)[CH]SCF: COC(=O)[CH-]SCF; 48.4
[C]#Cc1ccc(C(C)(C)C)cc1: [C-]#Cc1ccc(C(C)(C)C)cc1; 71.9